Computed positions (bohr), a relaxed molecule. Atoms in no particular order

atom,x (bohr),y (bohr),z (bohr)
H1,-4.323,-2.890,3.931
H2,3.834,-0.912,1.559
H3,-0.340,4.383,0.601
C4,2.980,-0.656,-4.768
C5,-1.393,-0.597,2.216
C6,-1.554,4.282,2.262
H7,-0.959,-0.670,6.257
C8,-1.009,-0.478,-2.553
H9,1.588,0.817,4.708
H10,-2.840,5.890,2.208
C11,4.192,-0.812,-2.440
H12,6.232,-0.956,-2.371
C13,0.181,-0.626,-0.195
H14,-4.342,1.777,0.721
C15,-3.164,-2.890,2.226
H16,-0.641,-0.382,-6.582
H17,1.307,-2.506,4.649
H18,-0.367,4.496,3.929
C19,-3.027,1.813,2.311
C20,0.346,-0.491,-4.793
H21,-4.187,1.724,4.021
H22,-2.082,-4.643,2.172
H23,-4.425,-2.871,0.597
N24,4.344,-0.787,-7.029
H25,6.150,-0.212,-6.872
H26,3.488,0.071,-8.496
C27,0.247,-0.740,4.586
C28,2.809,-0.793,-0.202
H29,-3.045,-0.343,-2.654

Bonds of each atom but hydrogen, with their lengths:
C4: C11 2.629, C20 2.639, N24 2.644
C5: C13 2.879, C15 2.897, C19 2.913, C27 2.886
C6: H3 2.060, H10 2.060, H18 2.058, C19 2.875
C8: C13 2.645, C20 2.618, H29 2.043
C11: C4 2.629, H12 2.046, C28 2.631
C13: C5 2.879, C8 2.645, C28 2.633
C15: H1 2.062, C5 2.897, H22 2.061, H23 2.060
C19: C5 2.913, C6 2.875, H14 2.064, H21 2.068
C20: C4 2.639, C8 2.618, H16 2.046
N24: C4 2.644, H25 1.902, H26 1.903
C27: C5 2.886, H7 2.062, H9 2.058, H17 2.061
C28: H2 2.041, C11 2.631, C13 2.633

Aromatic bonds: C4:C11, C4:C20, C8:C13, C8:C20, C11:C28, C13:C28

SMILES: CCC(C)(C)c1ccc(N)cc1

Atoms in the order of the SMILES: C6, C19, C5, C27, C15, C13, C28, C11, C4, N24, C20, C8